## Calculated reaction enthalpies from bond strengths (isolated molecules, 298.15 K, bond dissociation enthalpies in kJ/mol, from a machine-learned potential, ±2 kJ/mol)

Cc1ccncc1S + C → CSc1cnccc1C + [H][H]: ΔH 61.8 kJ/mol
  broken: S-H in Cc1ccncc1S 334.9, C-H in C 438.0
  formed: S-C in CSc1cnccc1C 275.7, H-H in [H][H] 435.4

Cc1cnccc1C=O + CCl → CCc1cnccc1C=O + Cl: ΔH -29.4 kJ/mol
  broken: C-H in Cc1cnccc1C=O 373.1, C-Cl in CCl 349.7
  formed: C-C in CCc1cnccc1C=O 321.1, H-Cl in Cl 431.1

Cc1cnccc1CN + Br → CBr + NCc1ccncc1: ΔH 29.6 kJ/mol
  broken: C-C in Cc1cnccc1CN 431.0, Br-H in Br 364.7
  formed: C-Br in CBr 293.5, C-H in NCc1ccncc1 472.6

Fc1cnccc1S + CCl → C + Fc1c(S)ccnc1Cl: ΔH -18.6 kJ/mol
  broken: H-C in Fc1cnccc1S 451.9, C-Cl in CCl 349.7
  formed: H-C in C 438.0, C-Cl in Fc1c(S)ccnc1Cl 382.2